Vibrations (calculated, isolated molecules, harmonic)

**CN(C)C[C@H](O)CC#N, C6H12N2O**

Vibrational wavenumbers, cm⁻¹: 47, 76, 98, 154, 182, 248, 262, 307, 370, 382, 402, 416, 472, 496, 581, 593, 845, 879, 938, 952, 1062, 1069, 1075, 1088, 1124, 1141, 1178, 1200, 1262, 1304, 1310, 1314, 1336, 1377, 1403, 1446, 1467, 1472, 1482, 1495, 1496, 1508, 1511, 1520, 2299, 2964, 2968, 2973, 3006, 3069, 3073, 3085, 3092, 3124, 3131, 3135, 3690
Zero-point energy: 114.3 kcal/mol
Entropy at 298.15 K (vibrations below 60 cm^-1 counted as 60): 415.5 J/(mol K)
Rotational constants (GHz): 2.546, 0.910, 0.789

**CN(C)C[C@H](O)CC(C)(C)C, C9H21NO**

Vibrational wavenumbers, cm⁻¹: 25, 64, 75, 105, 148, 223, 237, 242, 255, 266, 277, 293, 301, 347, 379, 392, 406, 411, 430, 490, 501, 578, 619, 758, 860, 871, 910, 946, 950, 955, 965, 1025, 1043, 1062, 1069, 1083, 1094, 1124, 1145, 1172, 1205, 1231, 1252, 1292, 1307, 1310, 1315, 1341, 1350, 1386, 1398, 1401, 1407, 1429, 1444, 1464, 1469, 1473, 1486, 1492, 1494, 1495, 1496, 1507, 1510, 1511, 1515, 1519, 1526, 2950, 2952, 2957, 2994, 3004, 3019, 3022, 3029, 3054, 3072, 3081, 3088, 3092, 3094, 3096, 3102, 3108, 3129, 3134, 3145, 3693
Zero-point energy: 185.8 kcal/mol
Entropy at 298.15 K (vibrations below 60 cm^-1 counted as 60): 479.2 J/(mol K)
Rotational constants (GHz): 2.356, 0.470, 0.469